Enthalpies of isomers, calculated (isolated molecules, 298.15 K)

C8H17N5OS (±1 kJ/mol):

isomer,ΔH relative to the lowest isomer listed (kJ/mol)
N[C@@H]1CS[C@@H]1NC(=O)NC1NCCCN1,0.0
N[C@@H]1CS[C@H]1NC(=O)NC1NCCCN1,7.3

C6H11NSi (±1.5 kJ/mol):

isomer,ΔH relative to the lowest isomer listed (kJ/mol)
N#C[C@@H]1CC[C@@H]([SiH3])C1,0.0
N/C=C/C=C/C=C/[SiH3],101.8

C9H13O3P (±1 kJ/mol):

isomer,ΔH relative to the lowest isomer listed (kJ/mol)
C=C/C=C(/C(=O)C(=O)OC)P(C)C,0.0
C=C/C=C(\C(=O)C(=O)OC)P(C)C,7.9

C12H13NS (±3 kJ/mol):

isomer,ΔH relative to the lowest isomer listed (kJ/mol)
CN(C)c1cccc2ccc(S)cc12,0.0
C=C(C)CSCc1ccc(C#N)cc1,43.3
CSc1c[nH]c2cc(C3CC3)ccc12,51.9
CS[C@@H]1CC[C@H]1c1ccc(C#N)cc1,68.8
c1csc(-c2ccc(C3CCC3)[nH]2)c1,77.5
CS/C=C/C=C/C=C/c1ccncc1,123.8

C14H19ClN2O5S (±4 kJ/mol):

isomer,ΔH relative to the lowest isomer listed (kJ/mol)
CS(=O)(=O)[C@@H]1CCO[C@H](C(=O)Nc2cc(Cl)c[nH]2)CC[C@H]1C=O,0.0
C[C@@H]1C[C@@H](O)C[C@@H](S(=O)(=O)c2cccc(Cl)c2CO)N1/C=N/O,138.2
CC(C)[C@@H](C)[C@]1(Sc2noc(Cl)c2C(=O)CC(=O)O)CNOC1,239.5

C11H15NO4Si (±3 kJ/mol):

isomer,ΔH relative to the lowest isomer listed (kJ/mol)
C[C@@H](Cc1ccc([N+](=O)[O-])cc1)OC(=O)C[SiH3],0.0
C[C@@H](C[SiH3])OC(=O)Cc1ccc([N+](=O)[O-])cc1,15.1

C8H11FN4S (±1 kJ/mol):

isomer,ΔH relative to the lowest isomer listed (kJ/mol)
Cc1ccnnc1S[C@@H]1NC[C@@H](F)N1,0.0
Cc1ccnnc1S[C@@H]1NC[C@H](F)N1,2.1

C6H8N4S2 (±0.9 kJ/mol):

isomer,ΔH relative to the lowest isomer listed (kJ/mol)
C(=N\[C@@H]1CCCS1)/c1nnsn1,0.0
C(=N/[C@@H]1CCCS1)/c1nnsn1,8.7